## Vibrations (calculated, gas phase, harmonic)

### COC(=O)CC(=O)/C=C/C[N+](=O)[O-], C7H9NO5

Frequencies (harmonic, cm-1): 19, 37, 45, 54, 77, 118, 144, 154, 181, 213, 281, 312, 321, 390, 442, 510, 549, 589, 613, 639, 705, 772, 817, 868, 912, 934, 964, 987, 1014, 1042, 1128, 1160, 1188, 1219, 1227, 1252, 1288, 1310, 1331, 1348, 1358, 1407, 1465, 1476, 1480, 1498, 1505, 1618, 1703, 1751, 1800, 3073, 3081, 3082, 3144, 3161, 3162, 3178, 3188, 3195
Zero-point energy: 434 kJ/mol
Entropy at 298.15 K (vibrations below 60 cm^-1 counted as 60): 495.3 J/(mol K)
Rotational constants (GHz): 0.996, 0.562, 0.394

### COC(=O)C/C=C/C(=O)CBr, C7H9BrO3

Frequencies (harmonic, cm-1): 26, 28, 54, 66, 122, 146, 152, 174, 210, 231, 300, 337, 419, 498, 559, 569, 599, 679, 734, 837, 853, 912, 924, 965, 1003, 1029, 1108, 1135, 1186, 1195, 1219, 1232, 1242, 1298, 1315, 1336, 1393, 1457, 1476, 1481, 1498, 1508, 1702, 1736, 1797, 3041, 3068, 3112, 3112, 3152, 3175, 3185, 3188, 3195
Zero-point energy: 401 kJ/mol
Entropy at 298.15 K (vibrations below 60 cm^-1 counted as 60): 479.2 J/(mol K)
Rotational constants (GHz): 1.520, 0.280, 0.253

### COC(=O)C/C=C\C(=O)CC#N, C8H9NO3

Frequencies (harmonic, cm-1): 14, 31, 44, 76, 93, 131, 151, 177, 197, 280, 322, 332, 350, 446, 453, 494, 546, 608, 686, 723, 763, 854, 928, 945, 948, 974, 1026, 1034, 1084, 1162, 1186, 1211, 1217, 1232, 1234, 1252, 1302, 1371, 1419, 1453, 1460, 1482, 1498, 1509, 1668, 1746, 1798, 2300, 3060, 3065, 3068, 3095, 3137, 3151, 3177, 3184, 3196
Zero-point energy: 421 kJ/mol
Entropy at 298.15 K (vibrations below 60 cm^-1 counted as 60): 478.4 J/(mol K)
Rotational constants (GHz): 2.960, 0.327, 0.301

### COC(=O)C/C=C\C(=O)CC(=O)OC, C9H12O5

Frequencies (harmonic, cm-1): 7, 18, 29, 51, 71, 95, 114, 153, 155, 175, 180, 198, 284, 305, 330, 339, 416, 448, 450, 540, 588, 638, 689, 728, 750, 830, 856, 892, 928, 952, 971, 1027, 1035, 1053, 1085, 1136, 1186, 1186, 1201, 1212, 1216, 1222, 1232, 1251, 1280, 1337, 1370, 1421, 1458, 1464, 1480, 1482, 1497, 1498, 1508, 1509, 1670, 1742, 1792, 1797, 3063, 3067, 3068, 3081, 3100, 3149, 3151, 3162, 3174, 3181, 3186, 3192
Zero-point energy: 539 kJ/mol
Entropy at 298.15 K (vibrations below 60 cm^-1 counted as 60): 531.8 J/(mol K)
Rotational constants (GHz): 1.529, 0.239, 0.233